Computed electron affinities of radicals (isolated molecules, 298.15 K, ±0.5 kcal/mol)

{"radical": "C#Cc1cc(C[NH])no1", "anion": "C#Cc1cc(C[NH-])no1", "electron_affinity_kcal_per_mol": 31.0}
{"radical": "C#Cc1cc(CC([CH2])=O)on1", "anion": "C#Cc1cc(CC([CH2-])=O)on1", "electron_affinity_kcal_per_mol": 55.9}
{"radical": "C#Cc1cc([CH]C(C)=O)on1", "anion": "C#Cc1cc([CH-]C(C)=O)on1", "electron_affinity_kcal_per_mol": 62.4}
{"radical": "C#Cc1cc([O])on1", "anion": "C#Cc1cc([O-])on1", "electron_affinity_kcal_per_mol": 68.0}
{"radical": "[C]#Cc1cc(OC)on1", "anion": "[C-]#Cc1cc(OC)on1", "electron_affinity_kcal_per_mol": 82.2}
{"radical": "[C]#Cc1cc(O)on1", "anion": "[C-]#Cc1cc(O)on1", "electron_affinity_kcal_per_mol": 83.1}
{"radical": "[C]#Cc1ccno1", "anion": "[C-]#Cc1ccno1", "electron_affinity_kcal_per_mol": 85.3}
{"radical": "[C]#Cc1cc(CN)no1", "anion": "[C-]#Cc1cc(CN)no1", "electron_affinity_kcal_per_mol": 85.4}
{"radical": "[C]#Cc1cc(CC(C)=O)on1", "anion": "[C-]#Cc1cc(CC(C)=O)on1", "electron_affinity_kcal_per_mol": 86.2}
{"radical": "[C]#Cc1cc(SC)no1", "anion": "[C-]#Cc1cc(SC)no1", "electron_affinity_kcal_per_mol": 86.4}